# Calculated deprotonation enthalpies (isolated molecules, 298.15 K, from a machine-learned potential, ±0.5 kcal/mol)

## O=CN1CCN(S)CC1

ion formed: atom | deprotonation enthalpy (kcal/mol)
- O=CN1CCN([S-])CC1: S | 345.3

## O=[N+]([O-])N1CCN(CO)CC1

- O=[N+]([O-])N1CCN(C[O-])CC1: O | 358.6